**Bond lengths and angles, computed (gas phase, atoms numbered as in the SMILES, hydrogens last)**

C1CC[C@]23CCCS[C@@H]2CCS[C@H]3C1:

bond: length (Å)
- C1-C2: 1.530
- C2-C3: 1.531
- C3-C4: 1.537
- C4-C5: 1.538
- C5-C6: 1.532
- C6-C7: 1.525
- C7-S8: 1.813
- S8-C9: 1.809
- C9-C10: 1.521
- C10-C11: 1.541
- C11-S12: 1.831
- S12-C13: 1.809
- C13-C14: 1.520
- C14-C1: 1.532
- C9-C4: 1.548
- C13-C4: 1.546

angle: value (degrees)
- C2-C1-C14: 113.1
- C1-C2-C3: 113.0
- C2-C3-C4: 111.1
- C3-C4-C5: 110.9
- C3-C4-C9: 114.7
- C3-C4-C13: 104.2
- C5-C4-C9: 105.5
- C5-C4-C13: 113.8
- C9-C4-C13: 108.0
- C4-C5-C6: 112.8
- C5-C6-C7: 114.5
- C6-C7-S8: 113.4
- C7-S8-C9: 94.1
- S8-C9-C10: 114.1

C1CC[C@]23CCCS[C@@H]2CCS[C@@H]3C1:

bond: length (Å)
- C1-C2: 1.526
- C2-C3: 1.527
- C3-C4: 1.534
- C4-C5: 1.545
- C5-C6: 1.526
- C6-C7: 1.518
- C7-S8: 1.804
- S8-C9: 1.816
- C9-C10: 1.525
- C10-C11: 1.518
- C11-S12: 1.800
- S12-C13: 1.821
- C13-C14: 1.534
- C14-C1: 1.527
- C9-C4: 1.548
- C13-C4: 1.551

angle: value (degrees)
- C2-C1-C14: 111.6
- C1-C2-C3: 111.3
- C2-C3-C4: 112.6
- C3-C4-C5: 111.6
- C3-C4-C9: 112.6
- C3-C4-C13: 109.2
- C5-C4-C9: 107.2
- C5-C4-C13: 106.9
- C9-C4-C13: 109.3
- C4-C5-C6: 115.6
- C5-C6-C7: 112.4
- C6-C7-S8: 111.8
- C7-S8-C9: 98.0
- S8-C9-C10: 106.8

CO[C@H]1CCN[C@](C=O)(CO)C1:

bond: length (Å)
- C1-O2: 1.410
- O2-C3: 1.422
- C3-C4: 1.524
- C4-C5: 1.517
- C5-N6: 1.467
- N6-C7: 1.460
- C7-C8: 1.523
- C8=O9: 1.207
- C7-C10: 1.539
- C10-O11: 1.407
- C7-C12: 1.527
- C12-C3: 1.515

angle: value (degrees)
- C1-O2-C3: 114.2
- O2-C3-C4: 112.6
- O2-C3-C12: 105.6
- C4-C3-C12: 109.5
- C3-C4-C5: 110.1
- C4-C5-N6: 110.0
- C5-N6-C7: 113.9
- N6-C7-C8: 112.5
- N6-C7-C10: 105.9
- N6-C7-C12: 110.8
- C8-C7-C10: 106.3
- C8-C7-C12: 111.3
- C10-C7-C12: 109.7
- C7-C8-O9: 122.6

COC(=O)[C@H]1CCC[C@H](S(=O)(=O)Nc2ncc3oncc3n2)C1:

bond: length (Å)
- C1-O2: 1.432
- O2-C3: 1.342
- C3=O4: 1.206
- C3-C5: 1.515
- C5-C6: 1.533
- C6-C7: 1.524
- C7-C8: 1.526
- C8-C9: 1.529
- C9-S10: 1.774
- S10=O11: 1.425
- S10=O12: 1.430
- S10-N13: 1.661
- N13-C14: 1.388
- C14:N15: 1.348
- N15:C16: 1.323
- C16:C17: 1.389
- C17:O18: 1.347
- O18:N19: 1.404
- N19:C20: 1.302
- C20:C21: 1.432
- C21:N22: 1.338
- C9-C23: 1.525
- C23-C5: 1.527
- N22:C14: 1.327
- C21:C17: 1.382

angle: value (degrees)
- C1-O2-C3: 114.5
- O2-C3-O4: 123.0
- O2-C3-C5: 111.3
- O4-C3-C5: 125.7
- C3-C5-C6: 111.7
- C3-C5-C23: 111.1
- C6-C5-C23: 111.1
- C5-C6-C7: 111.2
- C6-C7-C8: 111.3
- C7-C8-C9: 109.6
- C8-C9-S10: 108.6
- C8-C9-C23: 112.1
- S10-C9-C23: 110.9
- C9-S10-O11: 108.5

COC(=O)[C@H]1CCC[C@@H](S(=O)(=O)Nc2ncc3oncc3n2)C1:

bond: length (Å)
- C1-O2: 1.432
- O2-C3: 1.343
- C3=O4: 1.204
- C3-C5: 1.510
- C5-C6: 1.523
- C6-C7: 1.523
- C7-C8: 1.526
- C8-C9: 1.523
- C9-S10: 1.777
- S10=O11: 1.425
- S10=O12: 1.429
- S10-N13: 1.667
- N13-C14: 1.391
- C14:N15: 1.349
- N15:C16: 1.325
- C16:C17: 1.389
- C17:O18: 1.346
- O18:N19: 1.405
- N19:C20: 1.302
- C20:C21: 1.432
- C21:N22: 1.337
- C9-C23: 1.528
- C23-C5: 1.535
- N22:C14: 1.326
- C21:C17: 1.382

angle: value (degrees)
- C1-O2-C3: 114.5
- O2-C3-O4: 123.4
- O2-C3-C5: 111.1
- O4-C3-C5: 125.4
- C3-C5-C6: 111.4
- C3-C5-C23: 108.8
- C6-C5-C23: 111.2
- C5-C6-C7: 110.7
- C6-C7-C8: 111.3
- C7-C8-C9: 109.7
- C8-C9-S10: 111.8
- C8-C9-C23: 111.9
- S10-C9-C23: 107.9
- C9-S10-O11: 108.5

CC(=O)C/C=C/N(C)CCO:

bond: length (Å)
- C1-C2: 1.507
- C2=O3: 1.211
- C2-C4: 1.520
- C4-C5: 1.503
- C5=C6: 1.345
- C6-N7: 1.382
- N7-C8: 1.445
- N7-C9: 1.453
- C9-C10: 1.522
- C10-O11: 1.415

angle: value (degrees)
- C1-C2-O3: 122.2
- C1-C2-C4: 116.5
- O3-C2-C4: 121.3
- C2-C4-C5: 109.5
- C4-C5-C6: 122.2
- C5-C6-N7: 127.0
- C6-N7-C8: 117.1
- C6-N7-C9: 116.8
- C8-N7-C9: 116.2
- N7-C9-C10: 113.8
- C9-C10-O11: 112.3